Reaction thermochemistry (calculated, gas phase, 298.15 K, ±3 kJ/mol):

reaction	type	heat of reaction (kJ/mol)	ΔG (kJ/mol)
CS(=O)(=O)c1cnc(Cl)nc1 + ClCl → O=S(=O)(CCl)c1cnc(Cl)nc1 + Cl	chlorination of a saturated carbon	-95	-92
CS(=O)(=O)c1cnc(Cl)nc1 + ClCl → CS(=O)(=O)c1cnc(Cl)nc1Cl + Cl	chlorination of the aromatic ring	-115	-111
CS(=O)(=O)c1cnc(Cl)nc1 + O[N+](=O)[O-] → CS(=O)(=O)c1cnc(Cl)nc1[N+](=O)[O-] + O	nitration of the aromatic ring with nitric acid	-87	-80